Computed conformers (isolated molecules, atoms numbered as in the SMILES, hydrogens last, ±0.4 kJ/mol)

O=C(Nc1nnno1)[C@H]1CCCOC1

conformer	shape	ΔE (kJ/mol)
1	O1-C2-N3-C4 -1°; C2-N3-C4-N5 -172°; O1-C2-C9-C10 82°; C2 on C9 axial; hydrogen bond N3-H···O13 1.93 Å	0.00
2	O1-C2-N3-C4 177°; C2-N3-C4-N5 -180°; O1-C2-C9-C10 -20°; C2 on C9 equatorial	11.31
3	O1-C2-N3-C4 -2°; C2-N3-C4-N5 -179°; O1-C2-C9-C10 -26°; C2 on C9 equatorial	11.81
4	O1-C2-N3-C4 3°; C2-N3-C4-N5 176°; O1-C2-C9-C10 -81°; C2 on C9 equatorial	12.00
5	O1-C2-N3-C4 -1°; C2-N3-C4-N5 -179°; O1-C2-C9-C10 122°; C2 on C9 equatorial	18.27

C=C/C=C(\CCl)C(=O)C(=C)C

conformer	shape	ΔE (kJ/mol)
1	C1-C2-C3-C4 -178°; C3-C4-C5-Cl6 -95°; C3-C4-C7-O8 -146°; C4-C7-C9-C10 32°	0.00
2	C1-C2-C3-C4 -177°; C3-C4-C5-Cl6 -88°; C3-C4-C7-O8 -147°; C4-C7-C9-C10 33°	0.08
3	C1-C2-C3-C4 40°; C3-C4-C5-Cl6 -100°; C3-C4-C7-O8 -143°; C4-C7-C9-C10 30°	8.85
4	C1-C2-C3-C4 -179°; C3-C4-C5-Cl6 -72°; C3-C4-C7-O8 -27°; C4-C7-C9-C10 -32°	9.33
5	C1-C2-C3-C4 -177°; C3-C4-C5-Cl6 -94°; C3-C4-C7-O8 -155°; C4-C7-C9-C10 -124°	9.83

O=[N+]([O-])[C@H]1SCOC[C@H]1[C@@H](O)c1ncncn1

conformer	shape	ΔE (kJ/mol)
1	O1-N2-C4-S5 -49°; C8-C9-C10-O11 52°; C9-C10-O11-H25 138°; C9-C10-C12-N13 -138°; N2 on C4 axial; C10 on C9 equatorial; hydrogen bond O11-H···N13 2.01 Å	0.00
2	O1-N2-C4-S5 -85°; C8-C9-C10-O11 173°; C9-C10-O11-H25 95°; C9-C10-C12-N13 -95°; N2 on C4 axial; C10 on C9 equatorial; hydrogen bond O11-H···N13 2.08 Å	5.00
3	O1-N2-C4-S5 93°; C8-C9-C10-O11 -60°; C9-C10-O11-H25 98°; C9-C10-C12-N13 91°; N2 on C4 axial; C10 on C9 equatorial; hydrogen bond O11-H···N17 2.13 Å	11.24

O=[N+]([O-])[C@H]1SCOC[C@@H]1[C@H](O)c1ncncn1

conformer	shape	ΔE (kJ/mol)
1	O1-N2-C4-S5 -75°; C8-C9-C10-O11 -74°; C9-C10-O11-H25 -119°; C9-C10-C12-N13 -63°; N2 on C4 equatorial; C10 on C9 equatorial; hydrogen bond O11-H···N17 2.01 Å	0.00
2	O1-N2-C4-S5 -63°; C8-C9-C10-O11 -60°; C9-C10-O11-H25 -131°; C9-C10-C12-N13 125°; hydrogen bond O11-H···N13 2.00 Å	1.78
3	O1-N2-C4-S5 -62°; C8-C9-C10-O11 59°; C9-C10-O11-H25 -107°; C9-C10-C12-N13 -82°; N2 on C4 axial; C10 on C9 axial; hydrogen bond O11-H···N17 2.05 Å	3.27
4	O1-N2-C4-S5 -90°; C8-C9-C10-O11 67°; C9-C10-O11-H25 -123°; C9-C10-C12-N13 -65°; N2 on C4 equatorial; C10 on C9 equatorial; hydrogen bond O11-H···N17 2.01 Å	9.93